**Vibrations (calculated, isolated molecules, harmonic)**

C/N=C(\CBr)c1ccco1, C7H8BrNO:

Frequencies (harmonic, cm-1): 40, 50, 81, 114, 157, 192, 286, 335, 400, 460, 528, 608, 648, 690, 745, 756, 842, 886, 895, 901, 926, 1001, 1031, 1090, 1095, 1128, 1151, 1168, 1201, 1242, 1264, 1343, 1422, 1433, 1478, 1502, 1523, 1528, 1626, 1678, 3015, 3081, 3128, 3137, 3200, 3264, 3281, 3292
Zero-point energy: 364 kJ/mol
Entropy at 298.15 K (vibrations below 60 cm^-1 counted as 60): 425.5 J/(mol K)
Rotational constants (GHz): 1.439, 0.625, 0.471

CC(=O)/N=C\[S@](C)=O, C4H7NO2S:

Frequencies (harmonic, cm-1): 70, 75, 120, 153, 170, 225, 254, 308, 360, 453, 520, 609, 636, 679, 714, 784, 861, 957, 991, 1014, 1063, 1122, 1212, 1322, 1335, 1399, 1454, 1471, 1476, 1485, 1698, 1777, 3042, 3060, 3115, 3144, 3149, 3164, 3180
Zero-point energy: 291 kJ/mol
Entropy at 298.15 K (vibrations below 60 cm^-1 counted as 60): 399.2 J/(mol K)
Rotational constants (GHz): 2.929, 1.332, 1.293

O[C@H](C[C@H]1CO1)[C@H](O)c1ccc(C(F)(F)F)cc1, C12H13F3O3:

Frequencies (harmonic, cm-1): 7, 36, 46, 67, 72, 106, 130, 147, 185, 213, 230, 273, 286, 315, 341, 347, 402, 412, 418, 434, 445, 463, 511, 540, 585, 616, 643, 652, 687, 757, 770, 779, 853, 863, 864, 868, 904, 944, 968, 987, 1001, 1037, 1052, 1068, 1091, 1102, 1113, 1130, 1152, 1162, 1176, 1186, 1205, 1206, 1224, 1229, 1251, 1290, 1297, 1313, 1342, 1355, 1358, 1361, 1387, 1417, 1444, 1453, 1460, 1472, 1535, 1559, 1629, 1668, 2993, 3052, 3063, 3103, 3111, 3167, 3194, 3195, 3208, 3208, 3214, 3805, 3848
Zero-point energy: 628 kJ/mol
Entropy at 298.15 K (vibrations below 60 cm^-1 counted as 60): 549.6 J/(mol K)
Rotational constants (GHz): 0.771, 0.205, 0.178

O[C@@H](C[C@@H]1CO1)[C@H](O)c1ccc(C(F)(F)F)cc1, C12H13F3O3:

Frequencies (harmonic, cm-1): 6, 31, 43, 52, 86, 105, 116, 152, 182, 228, 237, 254, 297, 351, 371, 398, 407, 413, 435, 464, 484, 500, 530, 542, 585, 607, 642, 670, 697, 753, 778, 791, 837, 859, 871, 877, 893, 929, 965, 980, 1000, 1033, 1038, 1090, 1093, 1116, 1122, 1138, 1149, 1164, 1177, 1183, 1202, 1204, 1230, 1238, 1259, 1288, 1294, 1317, 1336, 1341, 1357, 1361, 1386, 1440, 1447, 1450, 1464, 1476, 1533, 1562, 1630, 1671, 2993, 3006, 3052, 3105, 3121, 3139, 3176, 3206, 3208, 3219, 3223, 3753, 3787
Zero-point energy: 629 kJ/mol
Entropy at 298.15 K (vibrations below 60 cm^-1 counted as 60): 546.2 J/(mol K)
Rotational constants (GHz): 0.860, 0.172, 0.160